Calculated geometry (gas phase, Å, at the energy minimum)

22
C6H13BrN2
C 1.643 -0.261 -0.739
H 1.521 -0.059 -1.815
H 1.573 0.682 -0.202
C -0.825 0.260 1.850
H 0.610 -2.404 -1.998
Br -0.744 3.527 2.152
H -1.386 -1.474 -0.129
H 0.039 -3.176 -0.503
C -0.790 2.963 0.349
H -0.771 3.796 -0.332
C -0.864 1.718 -0.148
C 0.769 -2.478 -0.910
H -0.878 1.685 -1.231
N 0.649 -1.195 -0.242
H 1.764 -2.883 -0.740
N -0.961 0.476 0.421
H -0.902 -0.393 -1.450
C -0.697 -0.673 -0.405
H 0.180 0.484 2.208
H -1.030 -0.789 2.049
H 2.637 -0.676 -0.579
H -1.539 0.871 2.393

Structure: CN(C)CN(C)/C=C\Br

14
C4H7BrOS
H -1.036 -2.236 -0.323
O 0.605 -1.405 0.502
H -1.885 0.335 -0.702
H 2.058 -0.046 0.025
C -0.721 -1.316 0.153
C 1.155 -0.081 0.632
S 0.708 2.309 -0.788
H -0.487 -0.222 -1.649
H -0.454 1.320 0.966
H 1.412 0.100 1.674
C 0.078 0.886 0.122
Br -1.887 -1.214 1.779
C -0.868 -0.038 -0.642
H 1.323 1.608 -1.749

Structure: S[C@@H]1CO[C@@H](Br)C1